Electron affinities of radicals (calculated, gas phase, 298.15 K, ±0.03 eV):

{"radical": "[O]c1c[nH]c2cc(-c3ccccc3)ccc12", "anion": "[O-]c1c[nH]c2cc(-c3ccccc3)ccc12", "electron_affinity_ev": 1.682}
{"radical": "C#CCC1CC[C](C=O)CC1", "anion": "C#CCC1CC[C-](C=O)CC1", "electron_affinity_ev": 1.720}
{"radical": "CC(=O)Nc1cccc(S(=O)(=O)N[CH]C(N)=O)c1", "anion": "CC(=O)Nc1cccc(S(=O)(=O)N[CH-]C(N)=O)c1", "electron_affinity_ev": 2.264}
{"radical": "O=C([CH]OC(F)(F)F)CC(O)Oc1ccccc1", "anion": "O=C([CH-]OC(F)(F)F)CC(O)Oc1ccccc1", "electron_affinity_ev": 2.839}
{"radical": "[C]#CCC1CCC(C=O)CC1", "anion": "[C-]#CCC1CCC(C=O)CC1", "electron_affinity_ev": 3.093}
{"radical": "O=C([CH]C(O)Oc1ccccc1)COC(F)(F)F", "anion": "O=C([CH-]C(O)Oc1ccccc1)COC(F)(F)F", "electron_affinity_ev": 3.187}
{"radical": "CC(=O)[N]c1cccc(S(=O)(=O)NCC(N)=O)c1", "anion": "CC(=O)[N-]c1cccc(S(=O)(=O)NCC(N)=O)c1", "electron_affinity_ev": 3.575}
{"radical": "[O]C(CC(=O)COC(F)(F)F)Oc1ccccc1", "anion": "O=C(COC(F)(F)F)CC([O-])Oc1ccccc1", "electron_affinity_ev": 3.603}
{"radical": "CC(=O)Nc1cccc(S(=O)(=O)NCC([NH])=O)c1", "anion": "CC(=O)Nc1cccc(S(=O)(=O)NCC([NH-])=O)c1", "electron_affinity_ev": 3.662}
{"radical": "CC(=O)Nc1cccc(S(=O)(=O)[N]CC(N)=O)c1", "anion": "CC(=O)Nc1cccc(S(=O)(=O)[N-]CC(N)=O)c1", "electron_affinity_ev": 3.704}